Distorted molecules: calculated positions (Å) and forces (eV/Å, ±0.009); atoms in the order of the SMILES, hydrogens last

O=CCC(=O)OC(=O)Cc1ccc(F)cc1

Energy above the relaxed shape: 5.361 eV

atom x y z Fx Fy Fz
O1 -0.835 0.522 -2.441 -0.136 2.019 2.181
C2 -0.510 -0.415 -3.069 1.361 -1.365 -3.549
C3 0.912 -0.958 -3.456 -0.265 4.875 1.545
C4 2.017 -0.010 -2.793 2.991 2.426 -7.408
O5 2.885 0.422 -3.635 -2.221 -2.104 2.112
O6 2.024 0.692 -1.705 -1.770 -1.456 4.144
C7 1.176 0.038 -0.521 0.717 0.362 -5.859
O8 0.904 -1.095 -0.665 0.206 -0.522 1.342
C9 0.709 1.149 0.210 -0.966 3.476 2.653
C10 -0.235 0.614 1.281 9.711 0.216 5.127
C11 0.350 0.197 2.684 6.782 2.659 -7.248
C12 -0.362 -0.218 3.634 -1.524 -3.769 7.080
C13 -1.709 -0.427 3.427 -1.624 0.487 0.676
F14 -2.554 -0.832 4.390 0.615 -0.333 0.247
C15 -2.235 -0.040 2.280 -4.232 0.642 -3.048
C16 -1.474 0.536 1.220 -3.832 -2.871 5.146
H17 -1.258 -0.909 -3.662 -0.813 -0.944 -0.249
H18 0.958 -1.672 -2.756 0.179 -4.286 1.353
H19 1.038 -1.092 -4.552 0.153 -0.141 1.229
H20 0.139 2.064 -0.383 1.822 -2.775 0.894
H21 1.689 1.577 0.653 -1.697 -0.216 -0.404
H22 1.549 0.161 2.849 -2.945 0.440 -0.669
H23 0.087 -0.636 4.616 -0.708 1.032 -1.682
H24 -3.378 -0.123 2.065 2.211 0.042 0.792
H25 -1.809 0.823 0.390 -4.015 2.107 -6.404

CN(C)[C@@H]1COC(=O)[C@@H]1CCl

Energy above the relaxed shape: 3.176 eV

atom x y z Fx Fy Fz
C1 1.444 -0.039 1.114 -5.028 0.736 4.580
N2 0.040 -0.585 0.975 0.300 1.058 -2.845
C3 -0.003 -1.962 1.320 0.860 -0.894 1.652
C4 -0.488 -0.383 -0.519 3.286 -3.040 2.884
C5 0.549 -0.780 -1.587 0.502 3.361 3.607
O6 1.152 0.531 -1.781 0.871 -2.252 -1.057
C7 0.394 1.515 -1.292 3.768 3.003 -3.622
O8 0.815 2.632 -1.550 -1.375 -0.477 1.477
C9 -0.817 0.991 -0.800 -3.476 -0.020 0.050
C10 -1.467 1.746 0.287 7.238 5.776 -1.903
Cl11 -2.928 1.357 0.599 -7.808 -2.330 1.803
H12 1.190 0.982 0.937 1.424 0.896 -0.659
H13 2.169 -0.572 0.639 2.155 -0.973 -1.610
H14 1.521 -0.072 2.267 0.699 -0.085 -1.721
H15 -0.996 -2.391 1.232 -0.192 0.142 0.267
H16 0.404 -2.040 2.381 -0.900 -0.043 -1.053
H17 0.666 -2.618 0.765 0.293 -0.088 -0.544
H18 -1.233 -1.068 -0.529 -2.805 -1.649 -0.186
H19 0.154 -1.247 -2.371 -2.270 -0.545 -4.066
H20 1.273 -1.514 -1.385 1.467 -0.451 1.517
H21 -1.611 1.043 -1.591 0.963 -0.226 -0.042
H22 -1.393 2.842 -0.126 -0.305 -1.586 0.798
H23 -0.840 1.801 1.152 0.332 -0.317 0.674

C/C(C#N)=C/Oc1ccccc1

Energy above the relaxed shape: 1.594 eV

atom x y z Fx Fy Fz
C1 -2.859 2.341 -0.687 -2.800 -0.404 0.121
C2 -1.429 2.066 -0.704 1.090 -2.361 2.505
C3 -0.554 3.025 -1.258 -7.986 -9.776 6.402
N4 0.044 3.733 -1.780 8.443 10.039 -7.074
C5 -0.920 1.000 0.042 2.012 5.563 -4.383
O6 0.427 0.875 0.067 -0.037 -1.863 0.746
C7 0.864 -0.454 0.301 3.389 2.940 1.776
C8 2.128 -0.544 1.044 -3.048 -2.523 -1.981
C9 2.632 -1.817 1.276 -2.154 0.401 -1.403
C10 1.963 -2.950 0.772 0.313 -0.425 0.768
C11 0.793 -2.779 0.079 -0.786 -3.081 -0.728
C12 0.258 -1.542 -0.172 -1.497 -0.662 -0.789
H13 -3.442 1.511 -0.160 0.900 1.023 -0.582
H14 -3.305 2.386 -1.710 0.439 0.157 0.669
H15 -3.111 3.283 -0.160 0.174 -0.444 -0.382
H16 -1.529 0.358 0.478 -2.322 -3.033 2.082
H17 2.603 0.311 1.336 1.029 2.016 0.804
H18 3.478 -1.939 1.837 2.087 -0.226 1.239
H19 2.304 -3.971 1.018 -0.045 0.776 -0.271
H20 0.222 -3.704 -0.312 1.069 1.635 0.692
H21 -0.655 -1.497 -0.731 -0.271 0.248 -0.213

NC(=O)NC(=S)NCF

Energy above the relaxed shape: 4.323 eV

atom x y z Fx Fy Fz
N1 -1.405 2.542 0.659 -1.213 -2.251 -2.246
C2 -0.484 1.488 0.403 10.244 18.910 14.217
O3 0.682 1.641 1.054 -3.300 -1.421 -2.971
N4 -0.888 0.594 -0.134 -5.221 -18.484 -10.549
C5 -0.446 -0.706 -0.504 4.220 -3.278 -0.646
S6 -1.349 -1.907 -1.418 1.205 2.895 1.967
N7 0.932 -0.906 -0.140 -4.598 5.812 1.986
C8 1.630 -2.055 -0.166 2.188 -0.734 -7.050
F9 1.393 -2.927 0.733 -0.614 -2.437 3.709
H10 -1.048 3.385 0.997 0.942 1.055 0.453
H11 -2.102 2.649 -0.096 0.598 0.176 0.893
H12 -1.786 0.430 -0.370 -4.268 1.028 -0.808
H13 1.201 -0.079 0.505 -0.060 -1.250 -0.985
H14 2.725 -1.791 -0.287 -1.101 -0.494 0.596
H15 1.276 -2.527 -1.181 0.977 0.475 1.435

C[Si](C)(C)[C@@H]1COC(=O)[C@H]1S

Energy above the relaxed shape: 0.297 eV

atom x y z Fx Fy Fz
C1 -1.574 1.888 -1.038 1.547 0.091 -1.167
Si2 -0.005 0.837 -0.803 -0.824 0.180 1.061
C3 0.643 0.202 -2.398 0.149 0.161 -0.941
C4 1.279 1.860 0.113 0.861 -2.245 0.213
C5 -0.507 -0.646 0.303 0.031 -0.102 -0.075
C6 -1.248 -0.301 1.608 -1.005 -0.233 -1.229
O7 -1.086 -1.439 2.468 -0.960 0.685 0.598
C8 -0.044 -2.149 2.100 1.083 -0.561 -1.191
O9 0.348 -3.130 2.646 0.029 -0.729 0.763
C10 0.595 -1.542 0.869 1.267 1.394 -0.332
S11 1.308 -2.737 -0.336 -0.350 0.250 1.106
H12 -2.356 1.306 -1.494 -0.348 -0.187 -0.375
H13 -1.945 2.257 -0.115 -0.254 0.480 0.875
H14 -1.301 2.747 -1.707 -0.453 -0.663 0.575
H15 -0.078 -0.438 -2.930 0.191 0.259 0.211
H16 1.548 -0.386 -2.243 0.032 0.010 -0.016
H17 0.903 1.051 -3.067 -0.134 -0.502 0.324
H18 0.954 2.167 1.089 -0.264 0.226 0.468
H19 2.225 1.251 0.266 -1.009 0.666 -0.210
H20 1.543 2.707 -0.452 0.356 1.188 -0.688
H21 -1.133 -1.325 -0.287 -0.242 0.169 -0.038
H22 -2.332 -0.141 1.433 0.689 -0.169 0.268
H23 -0.839 0.567 2.083 0.304 0.481 0.472
H24 1.429 -0.872 1.257 -0.729 -0.834 -0.341
H25 1.627 -3.575 0.675 0.033 -0.015 -0.334

O=S(=O)(O)OCCO

Energy above the relaxed shape: 0.786 eV

atom x y z Fx Fy Fz
O1 -0.130 2.644 -1.651 -0.024 0.022 -0.020
S2 -0.086 1.298 -1.252 0.084 0.039 0.066
O3 -0.946 0.311 -1.815 0.007 -0.080 0.002
O4 1.393 0.831 -1.390 -0.061 0.050 -0.117
O5 -0.302 1.290 0.315 -0.012 0.015 -0.016
C6 -0.784 0.087 0.939 0.022 -0.062 -0.236
C7 0.296 -0.956 1.107 0.667 0.987 1.966
O8 0.939 -1.396 -0.028 -4.496 -2.569 -4.678
H9 1.427 -0.099 -1.068 0.086 0.066 0.115
H10 -1.132 0.410 1.918 0.023 -0.058 -0.004
H11 -1.627 -0.296 0.365 -0.028 0.009 -0.021
H12 1.155 -0.528 1.616 -0.324 0.315 0.826
H13 -0.100 -1.772 1.715 -0.059 -0.094 -0.068
H14 0.048 -1.763 -0.664 4.116 1.360 2.186

O=[N+]([O-])c1ccc(/C=C(/O)C[SiH3])cc1

Energy above the relaxed shape: 0.634 eV

atom x y z Fx Fy Fz
O1 2.933 1.256 -4.129 0.000 0.008 -0.010
N2 2.871 0.402 -3.257 0.017 -0.014 -0.001
O3 3.584 -0.591 -3.203 -0.003 0.009 0.005
C4 1.872 0.579 -2.202 -0.017 -0.021 0.019
C5 1.027 1.678 -2.252 -0.001 0.022 -0.063
C6 0.083 1.833 -1.250 0.112 -0.083 -0.142
C7 -0.034 0.905 -0.205 -0.872 1.362 0.806
C8 -1.077 1.256 0.851 1.523 -10.288 -1.724
C9 -1.796 0.202 1.448 0.769 2.935 -0.508
O10 -2.721 0.545 2.393 -0.263 -0.274 0.213
C11 -1.800 -1.271 1.240 0.162 0.230 -0.196
Si12 -1.013 -2.233 2.657 0.057 0.002 0.056
C13 0.858 -0.175 -0.176 -0.221 0.017 0.243
C14 1.806 -0.349 -1.175 -0.077 0.066 -0.050
H15 1.115 2.384 -3.062 0.011 -0.003 -0.003
H16 -0.587 2.681 -1.278 0.031 -0.016 -0.008
H17 -1.261 2.170 1.055 -1.234 6.068 1.357
H18 -2.685 1.493 2.539 -0.015 -0.052 0.007
H19 -1.304 -1.530 0.306 0.004 -0.016 0.000
H20 -2.842 -1.593 1.168 0.012 0.054 0.010
H21 -1.069 -3.673 2.341 -0.013 0.018 -0.010
H22 0.400 -1.826 2.802 -0.015 -0.008 -0.006
H23 -1.724 -1.974 3.920 0.000 0.002 -0.016
H24 0.841 -0.866 0.653 0.024 0.002 0.015
H25 2.498 -1.175 -1.157 0.007 -0.019 0.008

C[S@@](=O)[C@H]1CC[C@@H](S)C1=O

Energy above the relaxed shape: 2.202 eV

atom x y z Fx Fy Fz
C1 -2.561 -0.281 -1.350 0.692 -1.296 0.844
S2 -0.833 0.287 -1.676 -1.945 0.846 -1.001
O3 -0.817 1.701 -1.188 0.160 -0.450 -0.214
C4 0.060 -0.696 -0.507 -0.118 0.267 0.634
C5 1.521 -0.321 -0.541 2.272 3.559 -3.642
C6 1.991 -0.297 0.853 0.514 6.327 0.466
C7 0.775 0.192 1.598 0.045 -0.124 4.871
S8 0.619 2.006 1.581 1.178 -0.209 2.607
C9 -0.406 -0.458 0.938 3.349 1.259 -0.877
O10 -1.416 -0.712 1.459 -3.151 -1.064 0.942
H11 -3.318 0.158 -1.936 -0.144 1.065 -1.442
H12 -2.868 0.004 -0.338 0.581 -0.523 0.050
H13 -2.644 -1.369 -1.570 0.270 0.576 0.591
H14 -0.021 -1.719 -0.729 -0.622 -1.470 -0.546
H15 1.663 0.847 -0.889 -0.779 -2.638 0.531
H16 2.195 -0.852 -1.317 -1.344 0.399 1.450
H17 2.237 -1.167 1.152 1.579 -6.470 2.277
H18 2.897 0.375 1.150 -1.553 -0.979 -1.124
H19 0.734 -0.079 2.885 0.277 0.620 -3.928
H20 0.038 2.084 0.468 -1.262 0.306 -2.490